Tautomeric equilibria (calculated, gas phase, 298.15 K, ±0.4 kcal/mol):

| tautomer A | tautomer B | ΔH (A to B) (kcal/mol) | ΔG (A to B) (kcal/mol) |
| --- | --- | --- | --- |
| CC(N)C(=O)NCCl | CC(N)=C(O)NCCl | 22.5 | 22.3 |
| CC(N)C(=O)NCCl | C=C(N)C(O)NCCl | 22.2 | 22.8 |
| CC(N)C(=O)NCCl | CC(N)C(O)=NCCl | 14.1 | 14.3 |
| CC(N)C(=O)NCCl | CC(=N)C(O)NCCl | 18.8 | 18.7 |
| O=C(F)C[N+](=O)[O-] | [O-][N+](O)=C=C(O)F | 58.1 | 57.3 |
| O=C(F)C[N+](=O)[O-] | O=C(F)C=[N+]([O-])O | 4.3 | 5.7 |
| O=C(F)C[N+](=O)[O-] | O=[N+]([O-])C=C(O)F | 8.8 | 10.2 |
| O=C1CCCN1[N+](=O)[O-] | O=[N+]([O-])N1CCC=C1O | 14.6 | 15.0 |